**Conformers, calculated (isolated molecules, atoms numbered as in the SMILES, hydrogens last, machine-learned potential, ±0.4 kJ/mol)**

**CP(C)[C@@H](Cl)CCC(F)F**

conformer: shape, relative energy (kJ/mol)
1: C1-P2-C4-Cl5 50°; P2-C4-C6-C7 171°; C4-C6-C7-C8 -176°; C6-C7-C8-F9 60°, 0.0
2: C1-P2-C4-Cl5 52°; P2-C4-C6-C7 178°; C4-C6-C7-C8 -53°; C6-C7-C8-F9 -55°, 0.9
3: C1-P2-C4-Cl5 52°; P2-C4-C6-C7 63°; C4-C6-C7-C8 177°; C6-C7-C8-F9 59°, 3.3
4: C1-P2-C4-Cl5 168°; P2-C4-C6-C7 -175°; C4-C6-C7-C8 -53°; C6-C7-C8-F9 -54°, 3.7
5: C1-P2-C4-Cl5 168°; P2-C4-C6-C7 180°; C4-C6-C7-C8 -172°; C6-C7-C8-F9 61°, 4.0

**CN(C)[C@@H]1CC[C@@H](C#N)[C@@H](P(C)C)C1**

1: C1-N2-C4-C5 -60°; C7-C10-P11-C12 -161°; N2 on C4 axial; C8 on C7 axial; P11 on C10 equatorial, 0.0
2: C1-N2-C4-C5 -61°; C7-C10-P11-C12 -30°; N2 on C4 axial; C8 on C7 axial; P11 on C10 equatorial, 2.4
3: C1-N2-C4-C5 -175°; C7-C10-P11-C12 -91°; N2 on C4 equatorial; C8 on C7 equatorial; P11 on C10 axial, 6.9
4: C1-N2-C4-C5 -178°; C7-C10-P11-C12 21°; N2 on C4 equatorial; C8 on C7 equatorial; P11 on C10 axial, 18.9
5: C1-N2-C4-C5 -162°; C7-C10-P11-C12 94°; N2 on C4 axial; C8 on C7 axial; P11 on C10 equatorial, 20.3

**CN(C)[C@@H]1CC[C@@H](C#N)[C@H](P(C)C)C1**

1: C1-N2-C4-C5 71°; C7-C10-P11-C12 -173°; N2 on C4 equatorial; C8 on C7 equatorial; P11 on C10 equatorial, 0.0
2: C1-N2-C4-C5 -72°; C7-C10-P11-C12 86°; N2 on C4 equatorial; C8 on C7 equatorial; P11 on C10 equatorial, 0.1
3: C1-N2-C4-C5 -180°; C7-C10-P11-C12 76°; N2 on C4 equatorial; C8 on C7 equatorial; P11 on C10 equatorial, 4.1
4: C1-N2-C4-C5 71°; C7-C10-P11-C12 -27°; N2 on C4 equatorial; C8 on C7 equatorial; P11 on C10 equatorial, 4.1
5: C1-N2-C4-C5 54°; C7-C10-P11-C12 176°; N2 on C4 equatorial; C8 on C7 equatorial; P11 on C10 equatorial, 6.4

**CN(C)[C@@H]1CC[C@H](C#N)[C@@H](P(C)C)C1**

1: C1-N2-C4-C5 179°; C7-C10-P11-C12 -84°; N2 on C4 axial; C8 on C7 equatorial; P11 on C10 equatorial, 0.0
2: C1-N2-C4-C5 53°; C7-C10-P11-C12 -73°; N2 on C4 equatorial; C8 on C7 axial; P11 on C10 axial, 1.0
3: C1-N2-C4-C5 -59°; C7-C10-P11-C12 28°; N2 on C4 axial; C8 on C7 equatorial; P11 on C10 equatorial, 3.4
4: C1-N2-C4-C5 178°; C7-C10-P11-C12 85°; N2 on C4 axial; C8 on C7 equatorial; P11 on C10 equatorial, 5.2
5: C1-N2-C4-C5 -161°; C7-C10-P11-C12 -157°; N2 on C4 equatorial; C8 on C7 axial; P11 on C10 axial, 12.5

**CN(C)[C@@H]1CC[C@H](C#N)[C@H](P(C)C)C1**

1: C1-N2-C4-C5 54°; C7-C10-P11-C12 -95°; N2 on C4 equatorial; C8 on C7 axial; P11 on C10 equatorial, 0.0
2: C1-N2-C4-C5 -162°; C7-C10-P11-C12 165°; N2 on C4 equatorial; C8 on C7 axial; P11 on C10 equatorial, 2.2
3: C1-N2-C4-C5 54°; C7-C10-P11-C12 165°; N2 on C4 equatorial; C8 on C7 axial; P11 on C10 equatorial, 2.3
4: C1-N2-C4-C5 71°; C7-C10-P11-C12 -74°; N2 on C4 equatorial; C8 on C7 axial; P11 on C10 equatorial, 4.6
5: C1-N2-C4-C5 -56°; C7-C10-P11-C12 -74°; N2 on C4 equatorial; C8 on C7 axial; P11 on C10 equatorial, 6.5

**C=CCCC(=O)OCN**

1: C1-C2-C3-C4 -109°; C2-C3-C4-C5 69°; C3-C4-C5-O6 43°; C4-C5-O7-C8 -179°; C5-O7-C8-N9 180°, 0.0
2: C1-C2-C3-C4 -118°; C2-C3-C4-C5 -178°; C3-C4-C5-O6 2°; C4-C5-O7-C8 180°; C5-O7-C8-N9 180°, 0.2
3: C1-C2-C3-C4 0°; C2-C3-C4-C5 180°; C3-C4-C5-O6 0°; C4-C5-O7-C8 -180°; C5-O7-C8-N9 180°, 0.4
4: C1-C2-C3-C4 -5°; C2-C3-C4-C5 -63°; C3-C4-C5-O6 135°; C4-C5-O7-C8 179°; C5-O7-C8-N9 -178°, 1.3
5: C1-C2-C3-C4 -118°; C2-C3-C4-C5 -177°; C3-C4-C5-O6 89°; C4-C5-O7-C8 177°; C5-O7-C8-N9 -179°, 3.0